# Electron affinities of radicals, computed (isolated molecules, 298.15 K, ±2 kJ/mol)

| radical | anion | electron affinity (kJ/mol) |
| --- | --- | --- |
| CCC1(C#N)[N]CC1C | CCC1(C#N)[N-]CC1C | 141.9 |
| CCC1(B([O])O)CCC1 | CCC1(B([O-])O)CCC1 | 297.8 |